Calculated geometry of O=C(CCO)CCC(=O)c1ccccc1, C12H14O3 (isolated molecules, Å, at the energy minimum):

Rotational constants (GHz): 1.636, 0.245, 0.235

29
O=C(CCO)CCC(=O)c1ccccc1
O -0.59 0.22 2.39
C -1.55 0.47 1.68
C -2.35 1.74 1.84
C -1.80 2.63 2.93
O -1.85 2.02 4.20
C -2.00 -0.51 0.62
C -0.82 -1.20 -0.04
C 0.03 -0.19 -0.78
O -0.26 0.99 -0.77
C 1.23 -0.68 -1.53
C 2.00 0.26 -2.22
C 3.12 -0.15 -2.93
C 3.48 -1.50 -2.94
C 2.72 -2.43 -2.25
C 1.60 -2.02 -1.54
H -3.38 1.46 2.05
H -2.35 2.25 0.87
H -0.78 2.93 2.68
H -2.40 3.54 3.00
H -1.23 1.28 4.16
H -2.62 0.00 -0.12
H -2.64 -1.25 1.12
H -1.15 -1.97 -0.73
H -0.20 -1.68 0.72
H 1.70 1.29 -2.20
H 3.72 0.57 -3.47
H 4.36 -1.82 -3.49
H 3.00 -3.47 -2.25
H 1.01 -2.75 -1.00